# Conformers, calculated (gas phase, atoms numbered as in the SMILES, hydrogens last, ±0.1 kcal/mol)

## COC(CNC(C)=O)(OC)OC(C)=O

conformer: shape | relative energy (kcal/mol)
1: C1-O2-C3-C4 176°; O2-C3-C4-N5 -17°; C3-C4-N5-C6 90°; C4-N5-C6-C7 -171°; O2-C3-O9-C10 -50°; hydrogen bond N5-H···O14 2.17 Å | 0.00
2: C1-O2-C3-C4 -64°; O2-C3-C4-N5 -61°; C3-C4-N5-C6 100°; C4-N5-C6-C7 -171°; O2-C3-O9-C10 -14° | 1.08
3: C1-O2-C3-C4 -179°; O2-C3-C4-N5 -37°; C3-C4-N5-C6 -121°; C4-N5-C6-C7 -179°; O2-C3-O9-C10 73° | 1.33
4: C1-O2-C3-C4 -54°; O2-C3-C4-N5 -149°; C3-C4-N5-C6 114°; C4-N5-C6-C7 -176°; O2-C3-O9-C10 55°; hydrogen bond N5-H···O14 1.99 Å | 2.31
5: C1-O2-C3-C4 -60°; O2-C3-C4-N5 -51°; C3-C4-N5-C6 -99°; C4-N5-C6-C7 170°; O2-C3-O9-C10 57° | 2.49

## C[C@@H](CC(F)(F)F)[C@@H]1CCSCCC[C@H]1NN

1: C1-C2-C3-C4 -176°; C2-C3-C4-F5 -78°; C1-C2-C8-C9 81°; C14-C15-N16-N17 -62°; C15-N16-N17-H37 34° | 0.00
2: C1-C2-C3-C4 -74°; C2-C3-C4-F5 -54°; C1-C2-C8-C9 81°; C14-C15-N16-N17 -58°; C15-N16-N17-H37 -151° | 0.15
3: C1-C2-C3-C4 -56°; C2-C3-C4-F5 74°; C1-C2-C8-C9 -57°; C14-C15-N16-N17 63°; C15-N16-N17-H37 -87° | 0.78
4: C1-C2-C3-C4 -85°; C2-C3-C4-F5 59°; C1-C2-C8-C9 -64°; C14-C15-N16-N17 -61°; C15-N16-N17-H37 159° | 1.00
5: C1-C2-C3-C4 -83°; C2-C3-C4-F5 -60°; C1-C2-C8-C9 -65°; C14-C15-N16-N17 -67°; C15-N16-N17-H37 -32° | 1.44

## O=C(O)c1nc([N+](=O)[O-])c(F)c(F)c1C(F)(F)Br

1: O1-C2-O3-H19 -1°; O1-C2-C4-N5 113°; N5-C6-N7-O8 134°; C12-C14-C15-F16 39° | 0.00
2: O1-C2-O3-H19 172°; O1-C2-C4-N5 -156°; N5-C6-N7-O8 142°; C12-C14-C15-F16 -145°; hydrogen bond O3-H···N5 2.02 Å | 0.46
3: O1-C2-O3-H19 -2°; O1-C2-C4-N5 -68°; N5-C6-N7-O8 -131°; C12-C14-C15-F16 161° | 0.54

19
O=C(O)c1nc([N+](=O)[O-])c(F)c(F)c1C(F)(F)Br conformer 1, 0.00 kcal/mol
O 0.760 -2.145 -1.981
C 1.232 -1.178 -1.454
O 2.459 -0.701 -1.666
C 0.497 -0.383 -0.406
N 1.038 -0.460 0.806
C 0.405 0.104 1.808
N 1.063 0.013 3.125
O 1.099 1.048 3.772
O 1.512 -1.069 3.445
C -0.809 0.759 1.693
F -1.453 1.274 2.718
C -1.367 0.833 0.424
F -2.535 1.427 0.294
C -0.707 0.280 -0.666
C -1.284 0.428 -2.051
F -1.805 1.650 -2.208
F -0.326 0.294 -2.976
Br -2.664 -0.881 -2.377
H 2.885 -1.292 -2.301

19
O=C(O)c1nc([N+](=O)[O-])c(F)c(F)c1C(F)(F)Br conformer 2, 0.46 kcal/mol
O -0.743 -0.567 2.984
C -1.182 -0.011 2.020
O -2.299 0.715 2.044
C -0.474 -0.003 0.679
N -0.823 1.027 -0.085
C -0.176 1.265 -1.203
N -0.637 2.428 -1.981
O 0.231 3.093 -2.521
O -1.837 2.623 -2.012
C 0.883 0.492 -1.637
F 1.550 0.721 -2.744
C 1.216 -0.622 -0.867
F 2.216 -1.358 -1.299
C 0.518 -0.923 0.298
C 0.811 -2.219 1.030
F -0.293 -2.718 1.579
F 1.243 -3.141 0.156
Br 2.179 -1.973 2.366
H -2.385 1.173 1.193

19
O=C(O)c1nc([N+](=O)[O-])c(F)c(F)c1C(F)(F)Br conformer 3, 0.54 kcal/mol
O -1.534 -1.025 2.552
C -1.282 -0.081 1.863
O -1.760 1.158 2.038
C -0.324 -0.123 0.698
N 0.943 -0.297 1.067
C 1.866 -0.309 0.134
N 3.256 -0.473 0.598
O 4.063 0.325 0.147
O 3.473 -1.375 1.381
C 1.613 -0.166 -1.219
F 2.555 -0.201 -2.137
C 0.287 -0.010 -1.597
F 0.016 0.130 -2.878
C -0.718 0.009 -0.636
C -2.154 0.158 -1.067
F -2.984 -0.240 -0.097
F -2.406 -0.605 -2.135
Br -2.555 1.997 -1.510
H -2.356 1.127 2.799

## COCCOCOCF

1: C1-O2-C3-C4 92°; O2-C3-C4-O5 -71°; C3-C4-O5-C6 180°; C4-O5-C6-O7 -67°; O5-C6-O7-C8 -65° | 0.00
2: C1-O2-C3-C4 -176°; O2-C3-C4-O5 71°; C3-C4-O5-C6 -175°; C4-O5-C6-O7 -67°; O5-C6-O7-C8 -60° | 0.03
3: C1-O2-C3-C4 178°; O2-C3-C4-O5 179°; C3-C4-O5-C6 90°; C4-O5-C6-O7 72°; O5-C6-O7-C8 68° | 0.50
4: C1-O2-C3-C4 -179°; O2-C3-C4-O5 -80°; C3-C4-O5-C6 73°; C4-O5-C6-O7 62°; O5-C6-O7-C8 -135° | 0.89
5: C1-O2-C3-C4 59°; O2-C3-C4-O5 45°; C3-C4-O5-C6 53°; C4-O5-C6-O7 63°; O5-C6-O7-C8 70° | 1.05